Electron affinities of radicals (computed, isolated molecules, 298.15 K, machine-learned potential, ±2 kJ/mol)

radical,anion,electron affinity (kJ/mol)
C=CN1CCC(CC)[CH]C1=O,C=CN1CCC(CC)[CH-]C1=O,171.2
C=CN1CCC(C)[CH]C1=O,C=CN1CCC(C)[CH-]C1=O,171.3
C=CN1CC[C](C(N)=O)CC1=O,C=CN1CC[C-](C(N)=O)CC1=O,178.5
C=CN1CCC(C(N)=O)[CH]C1=O,C=CN1CCC(C(N)=O)[CH-]C1=O,217.9
C=CN1CCC(C([NH])=O)CC1=O,C=CN1CCC(C([NH-])=O)CC1=O,320.9